Bond lengths and angles (computed, gas phase, atoms numbered as in the SMILES, hydrogens last)

**CO[C@@H]1CCC[C@@H](N)C1**

| bond | length (Å) |
| --- | --- |
| C1-O2 | 1.408 |
| O2-C3 | 1.424 |
| C3-C4 | 1.527 |
| C4-C5 | 1.525 |
| C5-C6 | 1.525 |
| C6-C7 | 1.521 |
| C7-N8 | 1.464 |
| C7-C9 | 1.522 |
| C9-C3 | 1.519 |

| angle | value (degrees) |
| --- | --- |
| C1-O2-C3 | 113.2 |
| O2-C3-C4 | 111.9 |
| O2-C3-C9 | 106.9 |
| C4-C3-C9 | 110.7 |
| C3-C4-C5 | 111.4 |
| C4-C5-C6 | 110.7 |
| C5-C6-C7 | 110.9 |
| C6-C7-N8 | 109.5 |
| C6-C7-C9 | 110.1 |
| N8-C7-C9 | 108.7 |
| C7-C9-C3 | 112.1 |

**CO[C@@H]1CCC[C@H](N)C1**

| bond | length (Å) |
| --- | --- |
| C1-O2 | 1.408 |
| O2-C3 | 1.417 |
| C3-C4 | 1.524 |
| C4-C5 | 1.526 |
| C5-C6 | 1.524 |
| C6-C7 | 1.521 |
| C7-N8 | 1.461 |
| C7-C9 | 1.521 |
| C9-C3 | 1.517 |

| angle | value (degrees) |
| --- | --- |
| C1-O2-C3 | 113.5 |
| O2-C3-C4 | 112.6 |
| O2-C3-C9 | 106.9 |
| C4-C3-C9 | 110.6 |
| C3-C4-C5 | 110.6 |
| C4-C5-C6 | 111.0 |
| C5-C6-C7 | 110.9 |
| C6-C7-N8 | 109.6 |
| C6-C7-C9 | 110.2 |
| N8-C7-C9 | 109.2 |
| C7-C9-C3 | 111.7 |

**N#Cc1ccc([C@@H]2CCC=C[C@@H]2[C@H]2CO2)cc1**

| bond | length (Å) |
| --- | --- |
| N1#C2 | 1.158 |
| C2-C3 | 1.434 |
| C3:C4 | 1.394 |
| C4:C5 | 1.388 |
| C5:C6 | 1.394 |
| C6-C7 | 1.509 |
| C7-C8 | 1.527 |
| C8-C9 | 1.523 |
| C9-C10 | 1.500 |
| C10=C11 | 1.335 |
| C11-C12 | 1.505 |
| C12-C13 | 1.509 |
| C13-C14 | 1.461 |
| C14-O15 | 1.431 |
| C6:C16 | 1.396 |
| C16:C17 | 1.385 |
| C17:C3 | 1.396 |
| C12-C7 | 1.543 |
| O15-C13 | 1.428 |

| angle | value (degrees) |
| --- | --- |
| N1-C2-C3 | 179.8 |
| C2-C3-C4 | 120.1 |
| C2-C3-C17 | 120.0 |
| C4-C3-C17 | 119.9 |
| C3-C4-C5 | 119.8 |
| C4-C5-C6 | 121.0 |
| C5-C6-C7 | 122.2 |
| C5-C6-C16 | 118.5 |
| C7-C6-C16 | 119.2 |
| C6-C7-C8 | 114.4 |
| C6-C7-C12 | 111.5 |
| C8-C7-C12 | 110.1 |
| C7-C8-C9 | 110.2 |
| C8-C9-C10 | 111.6 |

**N#Cc1ccc([C@@H]2CCC=C[C@H]2[C@H]2CO2)cc1**

| bond | length (Å) |
| --- | --- |
| N1#C2 | 1.158 |
| C2-C3 | 1.434 |
| C3:C4 | 1.397 |
| C4:C5 | 1.386 |
| C5:C6 | 1.398 |
| C6-C7 | 1.507 |
| C7-C8 | 1.531 |
| C8-C9 | 1.523 |
| C9-C10 | 1.500 |
| C10=C11 | 1.334 |
| C11-C12 | 1.505 |
| C12-C13 | 1.507 |
| C13-C14 | 1.460 |
| C14-O15 | 1.433 |
| C6:C16 | 1.394 |
| C16:C17 | 1.389 |
| C17:C3 | 1.394 |
| C12-C7 | 1.536 |
| O15-C13 | 1.428 |

| angle | value (degrees) |
| --- | --- |
| N1-C2-C3 | 179.9 |
| C2-C3-C4 | 120.0 |
| C2-C3-C17 | 120.1 |
| C4-C3-C17 | 119.9 |
| C3-C4-C5 | 119.7 |
| C4-C5-C6 | 121.1 |
| C5-C6-C7 | 120.8 |
| C5-C6-C16 | 118.5 |
| C7-C6-C16 | 120.7 |
| C6-C7-C8 | 112.0 |
| C6-C7-C12 | 111.8 |
| C8-C7-C12 | 110.0 |
| C7-C8-C9 | 110.7 |
| C8-C9-C10 | 111.5 |

**O=C(OCBr)n1cc(NOCC/C=N/O)nn1**

| bond | length (Å) |
| --- | --- |
| O1=C2 | 1.196 |
| C2-O3 | 1.337 |
| O3-C4 | 1.406 |
| C4-Br5 | 1.936 |
| C2-N6 | 1.401 |
| N6:C7 | 1.370 |
| C7:C8 | 1.362 |
| C8-N9 | 1.399 |
| N9-O10 | 1.417 |
| O10-C11 | 1.425 |
| C11-C12 | 1.519 |
| C12-C13 | 1.491 |
| C13=N14 | 1.273 |
| N14-O15 | 1.404 |
| C8:N16 | 1.368 |
| N16:N17 | 1.292 |
| N17:N6 | 1.356 |

| angle | value (degrees) |
| --- | --- |
| O1-C2-O3 | 126.8 |
| O1-C2-N6 | 122.6 |
| O3-C2-N6 | 110.5 |
| C2-O3-C4 | 114.6 |
| O3-C4-Br5 | 111.2 |
| C2-N6-C7 | 125.1 |
| C2-N6-N17 | 123.4 |
| C7-N6-N17 | 111.4 |
| N6-C7-C8 | 102.8 |
| C7-C8-N9 | 130.3 |
| C7-C8-N16 | 109.7 |
| N9-C8-N16 | 119.9 |
| C8-N9-O10 | 108.0 |
| N9-O10-C11 | 109.8 |

**CCCC(=O)/C=C/[SiH3]**

| bond | length (Å) |
| --- | --- |
| C1-C2 | 1.521 |
| C2-C3 | 1.518 |
| C3-C4 | 1.512 |
| C4=O5 | 1.216 |
| C4-C6 | 1.489 |
| C6=C7 | 1.342 |
| C7-Si8 | 1.859 |

| angle | value (degrees) |
| --- | --- |
| C1-C2-C3 | 111.5 |
| C2-C3-C4 | 113.5 |
| C3-C4-O5 | 121.9 |
| C3-C4-C6 | 119.0 |
| O5-C4-C6 | 119.2 |
| C4-C6-C7 | 125.0 |
| C6-C7-Si8 | 122.9 |